Computed geometry (isolated molecules, Å, at the energy minimum)

32
C10H18O3S
H 2.881 0.357 -0.114
C 1.878 0.748 -0.304
C -0.802 1.464 0.653
H 2.171 -1.354 1.391
H 0.030 3.426 0.846
H -2.480 -0.976 0.311
O -0.924 -2.246 0.583
C 0.221 2.525 0.263
H 0.112 2.786 -0.790
H 2.369 2.762 0.260
H -1.983 -2.016 -1.736
H -1.822 1.804 0.471
H -1.536 -0.671 1.765
C -1.321 -1.412 -2.347
C 1.116 -1.096 1.293
H 1.826 1.013 -1.359
H 0.809 -3.209 0.908
H -0.715 1.289 1.729
O -2.587 0.728 -1.632
H 0.016 -2.628 2.381
S -1.238 0.240 -1.718
H -0.328 -1.847 -2.391
H 1.751 1.796 1.587
H -1.724 -1.287 -3.350
H 0.990 -1.120 -0.821
H 0.874 -0.437 2.128
C 0.871 -0.373 -0.032
C -1.468 -0.953 0.709
C -0.604 0.097 -0.027
C 0.272 -2.371 1.349
O -0.283 0.954 -2.523
C 1.628 2.005 0.520
SMILES: CS(=O)(=O)[C@]12CCCC[C@H]1CCOC2

32
C10H18O3S
O -1.754 1.589 -0.569
H -0.492 -1.514 -2.166
O 2.405 0.766 -0.314
H -3.010 -1.756 1.316
S -0.627 1.160 -1.353
H -1.892 0.437 1.359
H 0.743 2.878 -0.429
O -0.835 0.760 -2.719
H 2.074 -1.250 -0.618
C 0.185 -0.269 -0.529
C 0.488 2.534 -1.424
C -1.980 -1.687 0.968
C 1.666 -0.276 -0.917
H -1.233 -0.560 2.651
H -0.105 3.282 -1.949
C 0.934 0.816 1.632
H 2.970 1.561 1.443
C -1.941 -1.673 -0.558
H -1.463 -2.583 1.326
H -2.558 -0.857 -0.936
C 2.357 0.728 1.106
H -2.363 -2.599 -0.950
H 1.376 2.277 -1.988
C -0.513 -1.522 -1.078
C -1.305 -0.454 1.566
H 0.633 -1.235 1.255
H 2.817 -0.204 1.458
C 0.106 -0.299 1.011
H 0.083 -2.375 -0.737
H 1.792 -0.168 -1.994
H 0.495 1.792 1.418
H 0.947 0.703 2.718
SMILES: CS(=O)(=O)[C@]12CCCC[C@@H]1CCOC2

30
C9H17NO2S
C -0.931 1.239 -0.159
H 1.581 -0.596 -1.750
H -1.678 1.444 -0.924
C -1.544 0.916 1.217
C -0.079 0.013 -0.526
N -1.135 -0.471 1.487
H 3.183 1.086 -1.069
H 0.935 0.983 -2.152
C 2.585 0.070 0.749
C 0.156 -0.673 0.827
O -0.325 -2.348 -1.678
C 1.198 0.332 -1.319
H 1.039 0.947 1.939
H -0.290 2.116 -0.103
C -2.616 -1.356 -0.982
H -3.117 -1.935 -1.756
H 2.906 -0.919 0.411
H -2.537 -1.902 -0.050
H -1.176 1.622 1.967
H 1.992 1.944 -0.112
S -1.002 -1.080 -1.648
H -2.632 0.984 1.212
H -3.123 -0.406 -0.840
C 2.291 0.950 -0.457
H -1.077 -0.658 2.480
H 3.400 0.487 1.342
H 0.343 -1.739 0.684
O -1.179 -0.345 -2.872
H 1.506 -0.654 2.488
C 1.327 -0.051 1.595
SMILES: CS(=O)(=O)[C@]12CCCC[C@H]1NCC2

46
C15H26O3S2
C 0.444 -0.061 -0.537
H -0.348 1.669 -1.505
H 1.980 2.007 2.187
H -3.251 -0.296 -0.179
H -2.977 1.886 2.677
C 0.170 -0.663 2.002
H 1.453 -1.908 -0.007
H 3.605 0.845 0.698
C -2.368 1.000 2.510
O -0.402 2.403 1.507
C 0.737 0.651 -2.999
H 3.055 0.882 2.989
H 2.118 -2.646 -2.227
C 2.212 0.949 2.301
H 0.230 1.147 -3.826
H -1.519 0.056 -3.402
O -1.522 -1.173 0.573
H 2.811 -1.075 -1.868
C 0.924 -1.495 -0.866
C -0.527 -0.172 0.703
C 1.873 -1.599 -2.054
O -2.302 1.777 0.062
H 2.788 -0.665 0.975
C 2.630 0.416 0.939
H 1.360 -0.446 3.702
S -1.376 1.426 1.104
H 0.380 0.966 3.418
C 1.680 0.815 -0.195
H -3.128 -1.322 -2.386
H 0.073 -2.145 -1.038
H 0.767 -1.521 1.704
C -0.216 0.622 -1.791
S 1.154 -1.000 -3.596
C -2.600 -1.149 -0.371
H -2.992 0.148 2.259
H 1.652 1.207 -2.815
H -1.745 0.797 3.374
H 1.346 1.838 -0.017
H -0.637 -1.084 2.601
C -1.597 0.142 -2.318
C 1.009 0.231 2.919
H -3.142 -2.061 -0.124
H -1.564 -2.016 -2.049
H 2.283 0.850 -1.096
H -2.318 0.932 -2.115
C -2.202 -1.163 -1.825
SMILES: CS(=O)(=O)[C@]12CCCCC[C@@]13CCSC[C@H]3CCCO2

31
C10H18O2S
H 1.872 -2.142 -0.725
H -0.032 -1.185 1.872
C 1.748 -1.085 -0.500
C 0.470 0.541 -1.215
C -0.823 -3.168 0.255
H -1.432 -3.922 -0.239
S -0.889 -1.763 -0.820
H -0.031 2.419 2.020
H -1.463 2.302 -0.671
H -0.509 3.639 -0.062
O -2.205 -1.195 -0.718
H -1.439 0.491 2.645
H -1.245 -2.916 1.222
H -0.331 0.559 -1.955
H 1.654 -0.644 -2.651
C -0.604 2.552 -0.042
O -0.419 -2.194 -2.108
H 0.947 0.235 1.675
C -0.883 2.128 1.396
C 1.777 -0.124 -1.707
H -2.014 0.334 0.999
C 0.656 1.938 -0.653
C -1.160 0.642 1.600
H 1.469 1.946 0.081
C 0.044 -0.255 1.302
H 2.637 0.541 -1.761
H 0.995 2.561 -1.485
C 0.310 -0.606 -0.158
H 2.438 -0.806 0.295
H 0.203 -3.515 0.342
H -1.741 2.693 1.764
SMILES: CS(=O)(=O)[C@]12CCCCC[C@H]1CC2

31
C10H18O2S
H -3.030 0.737 -1.646
H -2.113 2.252 -0.178
C 0.383 1.945 1.478
C -1.367 1.541 -0.540
H -2.724 -0.703 0.486
C -0.578 1.066 0.657
H 0.917 2.659 0.858
C 1.233 0.678 1.731
H -1.429 -2.826 -0.056
H 2.313 0.792 1.691
C 0.532 -0.013 0.521
H -0.418 -1.494 1.663
H -0.036 2.442 2.350
C 0.006 -1.436 0.656
C -2.291 -0.914 -0.496
C 2.934 -0.885 -0.634
H -3.050 -1.485 -1.034
H 2.604 -1.916 -0.706
H -1.277 0.618 1.367
H -1.477 0.130 -2.171
H 0.818 -2.168 0.629
O 0.894 -0.279 -2.104
H -0.718 2.088 -1.226
H 3.640 -0.659 -1.430
O 2.084 1.545 -0.933
H 0.956 0.166 2.652
C -2.062 0.382 -1.289
H -0.620 -1.955 -1.342
H 3.381 -0.674 0.333
C -1.072 -1.839 -0.358
S 1.567 0.204 -0.930
SMILES: CS(=O)(=O)[C@]12CCCCC[C@@H]1CC2